# Calculated tautomeric equilibria (gas phase, 298.15 K, ±0.02 eV)

{"tautomer_a": "COCNC(=O)OCC1CC1", "tautomer_b": "COCN=C(O)OCC1CC1", "delta_h_a_to_b_ev": 0.785, "delta_g_a_to_b_ev": 0.815}
{"tautomer_a": "CC(=O)NCNc1cccc(C2CC2)c1", "tautomer_b": "CC(O)=NCNc1cccc(C2CC2)c1", "delta_h_a_to_b_ev": 0.546, "delta_g_a_to_b_ev": 0.588}
{"tautomer_a": "CC(=O)NCNc1cccc(C2CC2)c1", "tautomer_b": "C=C(O)NCNc1cccc(C2CC2)c1", "delta_h_a_to_b_ev": 1.127, "delta_g_a_to_b_ev": 1.177}
{"tautomer_a": "CC(=O)Nc1cc2ccc([N+](=O)[O-])cc2o1", "tautomer_b": "CC(O)=Nc1cc2ccc([N+](=O)[O-])cc2o1", "delta_h_a_to_b_ev": 0.348, "delta_g_a_to_b_ev": 0.376}
{"tautomer_a": "CC(=O)Nc1cc2ccc([N+](=O)[O-])cc2o1", "tautomer_b": "C=C(O)N=C1Cc2ccc([N+](=O)[O-])cc2O1", "delta_h_a_to_b_ev": 1.165, "delta_g_a_to_b_ev": 1.200}
{"tautomer_a": "CC(=O)Nc1cc2ccc([N+](=O)[O-])cc2o1", "tautomer_b": "C=C(O)Nc1cc2ccc([N+](=O)[O-])cc2o1", "delta_h_a_to_b_ev": 1.012, "delta_g_a_to_b_ev": 1.033}
{"tautomer_a": "CC(=O)Nc1cc2ccc([N+](=O)[O-])cc2o1", "tautomer_b": "CC(=O)N=C1Cc2ccc([N+](=O)[O-])cc2O1", "delta_h_a_to_b_ev": 0.413, "delta_g_a_to_b_ev": 0.431}
{"tautomer_a": "CN(C)c1cccc(NC(=O)CCl)c1", "tautomer_b": "CN(C)c1cccc(N=C(O)CCl)c1", "delta_h_a_to_b_ev": 0.578, "delta_g_a_to_b_ev": 0.593}
{"tautomer_a": "CN(C)c1cccc(NC(=O)CCl)c1", "tautomer_b": "CN(C)c1cccc(NC(O)=CCl)c1", "delta_h_a_to_b_ev": 1.007, "delta_g_a_to_b_ev": 1.010}
{"tautomer_a": "C=CCNC(=O)c1cccc(Cl)c1", "tautomer_b": "C=CCN=C(O)c1cccc(Cl)c1", "delta_h_a_to_b_ev": 0.556, "delta_g_a_to_b_ev": 0.590}
{"tautomer_a": "O=C1C=CC=CC1c1cccs1", "tautomer_b": "O=C1CC=CC=C1c1cccs1", "delta_h_a_to_b_ev": -0.240, "delta_g_a_to_b_ev": -0.248}
{"tautomer_a": "O=C1C=CC=CC1c1cccs1", "tautomer_b": "Oc1ccccc1-c1cccs1", "delta_h_a_to_b_ev": -1.045, "delta_g_a_to_b_ev": -1.020}
{"tautomer_a": "O=C(C=CO)Cc1ccccc1", "tautomer_b": "O=CCC(=O)Cc1ccccc1", "delta_h_a_to_b_ev": 0.168, "delta_g_a_to_b_ev": 0.120}
{"tautomer_a": "O=C(C=CO)Cc1ccccc1", "tautomer_b": "O=CCC(O)=Cc1ccccc1", "delta_h_a_to_b_ev": 0.464, "delta_g_a_to_b_ev": 0.437}
{"tautomer_a": "O=C(C=CO)Cc1ccccc1", "tautomer_b": "OC=CC(O)=Cc1ccccc1", "delta_h_a_to_b_ev": 0.532, "delta_g_a_to_b_ev": 0.531}
{"tautomer_a": "O=C(C=CO)Cc1ccccc1", "tautomer_b": "O=CC=C(O)Cc1ccccc1", "delta_h_a_to_b_ev": -0.002, "delta_g_a_to_b_ev": 0.001}
{"tautomer_a": "CSC1CCC(Br)C(C(=O)O)C1", "tautomer_b": "CSC1CCC(Br)C(=C(O)O)C1", "delta_h_a_to_b_ev": 1.013, "delta_g_a_to_b_ev": 0.977}